## Calculated enthalpies of homolysis (gas phase, 298.15 K, from a machine-learned potential, ±1.8 kJ/mol)

### C=CCCC=CC#CC

bond,radicals formed,enthalpy of homolysis (kJ/mol)
C-C,[CH]=CCCC=C + [C]#CC,578.8
C-C,[C]#CC=CCCC=C + [CH3],512.1
C-H,[CH]=CCCC=CC#CC + [H],466.4
C-H,C=CCC[C]=CC#CC + [H],459.9
C-H,C=[C]CCC=CC#CC + [H],449.7
C-C,[CH2]CC=C + [CH]=CC#CC,433.7
C-H,C=CCCC=[C]C#CC + [H],425.2
C-C,[CH]=C + [CH2]CC=CC#CC,420.6
C-H,[CH2]C#CC=CCCC=C + [H],365.9
C-H,C=C[CH]CC=CC#CC + [H],359.8
C-H,C=CC[CH]C=CC#CC + [H],342.3
C-C,[CH2]C=C + [CH2]C=CC#CC,235.6

### C=CCCCl

bond,radicals formed,enthalpy of homolysis (kJ/mol)
C-H,[CH]=CCCCl + [H],464.1
C-H,C=[C]CCCl + [H],452.7
C-C,[CH]=C + [CH2]CCl,418.1
C-H,C=CC[CH]Cl + [H],409.3
C-H,C=C[CH]CCl + [H],359.8
C-Cl,[CH2]CC=C + [Cl],355.4
C-C,[CH2]C=C + [CH2]Cl,309.0

### C=CCN(C)C

bond,radicals formed,enthalpy of homolysis (kJ/mol)
C-H,[CH]=CCN(C)C + [H],465.3
C-H,C=[C]CN(C)C + [H],455.7
C-H,[CH2]N(C)CC=C + [H],387.3
C-C,[CH]=C + [CH2]N(C)C,386.4
C-N,C=CC[N]C + [CH3],331.3
C-H,C=C[CH]N(C)C + [H],331.3
C-N,[CH2]C=C + C[N]C,272.0

### C=CCOC(F)(F)F

bond,radicals formed,enthalpy of homolysis (kJ/mol)
C-F,C=CCO[C](F)F + [F],536.4
C-H,[CH]=CCOC(F)(F)F + [H],467.9
C-H,C=[C]COC(F)(F)F + [H],461.1
C-O,C=CC[O] + F[C](F)F,439.3
C-C,[CH]=C + [CH2]OC(F)(F)F,421.3
C-H,C=C[CH]OC(F)(F)F + [H],352.2
C-O,[CH2]C=C + [O]C(F)(F)F,349.0

### C=CCS(C)(=O)=O

bond,radicals formed,enthalpy of homolysis (kJ/mol)
C-H,[CH]=CCS(C)(=O)=O + [H],466.5
C-H,C=[C]CS(C)(=O)=O + [H],456.2
C-H,[CH2]S(=O)(=O)CC=C + [H],437.4
C-C,[CH]=C + [CH2]S(C)(=O)=O,435.6
C-H,C=C[CH]S(C)(=O)=O + [H],367.8
C-S,C=CC[S](=O)=O + [CH3],302.8
C-S,[CH2]C=C + C[S](=O)=O,242.8

### C=CCS(C)=O

bond,radicals formed,enthalpy of homolysis (kJ/mol)
C-H,[CH]=CCS(C)=O + [H],464.5
C-H,C=[C]CS(C)=O + [H],451.9
C-H,[CH2]S(=O)CC=C + [H],425.7
C-C,[CH]=C + [CH2]S(C)=O,421.9
C-H,C=C[CH]S(C)=O + [H],359.2
C-S,C=CC[S]=O + [CH3],230.1
C-S,[CH2]C=C + C[S]=O,166.9

### C=CCSC

bond,radicals formed,enthalpy of homolysis (kJ/mol)
C-H,[CH]=CCSC + [H],466.0
C-H,C=[C]CSC + [H],451.6
C-H,[CH2]SCC=C + [H],393.4
C-C,[CH]=C + [CH2]SC,392.1
C-H,C=C[CH]SC + [H],343.8
C-S,C=CC[S] + [CH3],313.0
C-S,[CH2]C=C + C[S],248.1

### C=CC[N+](=O)[O-]

bond,radicals formed,enthalpy of homolysis (kJ/mol)
C-H,[CH]=CC[N+](=O)[O-] + [H],467.7
C-H,C=[C]C[N+](=O)[O-] + [H],460.4
C-C,[CH]=C + [CH2][N+](=O)[O-],418.9
C-H,C=C[CH][N+](=O)[O-] + [H],351.1
C-N,[CH2]C=C + O=[N+][O-],192.0